# Computed effects of one substituent (gas phase, 298.15 K, machine-learned potential, ±0.5 kcal/mol)

## Bond dissociation enthalpy

{"substituent": "amino", "molecule": "C=CCN(C)C(=O)CN", "product": "C=CC[N]C + NC[C]=O", "bond_dissociation_enthalpy_kcal_per_mol": 91.1}
{"substituent": "ethyl", "molecule": "C=CCN(C)C(=O)CCC", "product": "C=CC[N]C + CCC[C]=O", "bond_dissociation_enthalpy_kcal_per_mol": 91.4}
{"substituent": "fluoro", "molecule": "C=CCN(C)C(=O)CF", "product": "C=CC[N]C + O=[C]CF", "bond_dissociation_enthalpy_kcal_per_mol": 91.7}
{"substituent": "ethynyl", "molecule": "C#CCC(=O)N(C)CC=C", "product": "C#CC[C]=O + C=CC[N]C", "bond_dissociation_enthalpy_kcal_per_mol": 92.9}
{"substituent": "hydroxy", "molecule": "C=CCN(C)C(=O)CO", "product": "C=CC[N]C + O=[C]CO", "bond_dissociation_enthalpy_kcal_per_mol": 95.0}

{"substituent": "mercapto", "molecule": "O=C(O)CCC(=O)S", "product": "[CH2]CC(=O)O + O=[C]S", "bond_dissociation_enthalpy_kcal_per_mol": 82.0}
{"substituent": "H", "molecule": "O=CCCC(=O)O", "product": "[CH]=O + [CH2]CC(=O)O", "bond_dissociation_enthalpy_kcal_per_mol": 84.5}
{"substituent": "4-(trifluoromethyl)phenyl", "molecule": "O=C(O)CCC(=O)c1ccc(C(F)(F)F)cc1", "product": "[CH2]CC(=O)O + O=[C]c1ccc(C(F)(F)F)cc1", "bond_dissociation_enthalpy_kcal_per_mol": 86.0}
{"substituent": "cyano", "molecule": "N#CC(=O)CCC(=O)O", "product": "N#C[C]=O + [CH2]CC(=O)O", "bond_dissociation_enthalpy_kcal_per_mol": 88.3}
{"substituent": "amino", "molecule": "NC(=O)CCC(=O)O", "product": "N[C]=O + [CH2]CC(=O)O", "bond_dissociation_enthalpy_kcal_per_mol": 88.6}

## Deprotonation enthalpy

{"substituent": "cyano", "molecule": "N#CCC(=O)CN", "product": "N#C[CH-]C(=O)CN", "deprotonation_enthalpy_kcal_per_mol": 333.6}
{"substituent": "acetyl", "molecule": "CC(=O)CC(=O)CN", "product": "CC(=O)[CH-]C(=O)CN", "deprotonation_enthalpy_kcal_per_mol": 338.3}
{"substituent": "methoxycarbonyl", "molecule": "COC(=O)CC(=O)CN", "product": "COC(=O)[CH-]C(=O)CN", "deprotonation_enthalpy_kcal_per_mol": 339.2}
{"substituent": "acetamido", "molecule": "CC(=O)NCC(=O)CN", "product": "CC(=O)N[CH-]C(=O)CN", "deprotonation_enthalpy_kcal_per_mol": 349.0}
{"substituent": "dimethylamino", "molecule": "CN(C)CC(=O)CN", "product": "CN(C)[CH-]C(=O)CN", "deprotonation_enthalpy_kcal_per_mol": 362.3}